Effects of one substituent, calculated (gas phase, 298.15 K, machine-learned potential, ±0.6 kcal/mol)

**Deprotonation enthalpy**

substituent	molecule	product	deprotonation enthalpy (kcal/mol)
nitro	C=CCOC[N+](=O)[O-]	C=CCO[CH-][N+](=O)[O-]	356.7
formyl	C=CCOCC=O	C=CCO[CH-]C=O	359.6
acetyl	C=CCOCC(C)=O	C=CCO[CH-]C(C)=O	363.1
carboxy	C=CCOCC(=O)O	C=CCO[CH-]C(=O)O	366.3
methylsulfonyl	C=CCOCS(C)(=O)=O	C=CCO[CH-]S(C)(=O)=O	367.3
methoxycarbonyl	C=CCOCC(=O)OC	C=CCO[CH-]C(=O)OC	369.7
cyano	C=CCOCC#N	C=CCO[CH-]C#N	372.7
methylsulfinyl	C=CCOCS(C)=O	C=CCO[CH-]S(C)=O	372.8
carbamoyl	C=CCOCC(N)=O	C=CCO[CH-]C(N)=O	375.4

**Exchange of bromine for amino with N**

substituent	molecule	product	reaction enthalpy (kcal/mol)
phenoxy	COCCC(Br)Oc1ccccc1	COCCC(N)Oc1ccccc1 + Br	0.4
2-hydroxyethyl	COCCC(Br)CCO	COCCC(N)CCO + Br	2.2
benzyl	COCCC(Br)Cc1ccccc1	COCCC(N)Cc1ccccc1 + Br	5.4
allyl	C=CCC(Br)CCOC	C=CCC(N)CCOC + Br	6.1
methyl	COCCC(C)Br	COCCC(C)N + Br	6.1
H	COCCCBr	COCCCN + Br	6.4
silyl	COCCC([SiH3])Br	COCCC(N)[SiH3] + Br	8.4
dimethylamino	COCCC(Br)N(C)C	COCCC(N)N(C)C + Br	10.4

**Hydrolysis of the C(=O)-N bond with O**

substituent	molecule	product	reaction enthalpy (kcal/mol)
methyl	CCC(=O)NCC(=O)O	CCC(=O)O + NCC(=O)O	4.9
H	CC(=O)NCC(=O)O	CC(=O)O + NCC(=O)O	5.2
ethyl	CCCC(=O)NCC(=O)O	CCCC(=O)O + NCC(=O)O	5.4
isopropyl	CC(C)CC(=O)NCC(=O)O	CC(C)CC(=O)O + NCC(=O)O	5.6
vinyl	C=CCC(=O)NCC(=O)O	C=CCC(=O)O + NCC(=O)O	5.6
tert-butyl	CC(C)(C)CC(=O)NCC(=O)O	CC(C)(C)CC(=O)O + NCC(=O)O	5.7
benzyl	O=C(O)CNC(=O)CCc1ccccc1	NCC(=O)O + O=C(O)CCc1ccccc1	5.8
cyanomethyl	N#CCCC(=O)NCC(=O)O	N#CCCC(=O)O + NCC(=O)O	6.0
hydroxymethyl	O=C(O)CNC(=O)CCO	NCC(=O)O + O=C(O)CCO	6.1
cyclopropyl	O=C(O)CNC(=O)CC1CC1	NCC(=O)O + O=C(O)CC1CC1	6.2
hydroxy	O=C(O)CNC(=O)CO	NCC(=O)O + O=C(O)CO	6.4
nitrooxy	O=C(O)CNC(=O)CO[N+](=O)[O-]	NCC(=O)O + O=C(O)CO[N+](=O)[O-]	6.6
amino	NCC(=O)NCC(=O)O	NCC(=O)O + NCC(=O)O	6.8
nitroamino	O=C(O)CNC(=O)CN[N+](=O)[O-]	NCC(=O)O + O=C(O)CN[N+](=O)[O-]	6.8
aminomethyl	NCCC(=O)NCC(=O)O	NCC(=O)O + NCCC(=O)O	6.9
acetoxy	CC(=O)OCC(=O)NCC(=O)O	CC(=O)OCC(=O)O + NCC(=O)O	7.0
phenyl	O=C(O)CNC(=O)Cc1ccccc1	NCC(=O)O + O=C(O)Cc1ccccc1	7.0
formyl	O=CCC(=O)NCC(=O)O	NCC(=O)O + O=CCC(=O)O	7.0
trifluoromethyl	O=C(O)CNC(=O)CC(F)(F)F	NCC(=O)O + O=C(O)CC(F)(F)F	7.0
methoxymethyl	COCCC(=O)NCC(=O)O	COCCC(=O)O + NCC(=O)O	7.2
mercapto	O=C(O)CNC(=O)CS	NCC(=O)O + O=C(O)CS	7.4
acetyl	CC(=O)CC(=O)NCC(=O)O	CC(=O)CC(=O)O + NCC(=O)O	7.5
methoxycarbonyl	COC(=O)CC(=O)NCC(=O)O	COC(=O)CC(=O)O + NCC(=O)O	7.7
carboxy	O=C(O)CNC(=O)CC(=O)O	NCC(=O)O + O=C(O)CC(=O)O	7.7
dimethylamino	CN(C)CC(=O)NCC(=O)O	CN(C)CC(=O)O + NCC(=O)O	8.0
nitro	O=C(O)CNC(=O)C[N+](=O)[O-]	NCC(=O)O + O=C(O)C[N+](=O)[O-]	8.2
methoxy	COCC(=O)NCC(=O)O	COCC(=O)O + NCC(=O)O	8.3
methylsulfonyl	CS(=O)(=O)CC(=O)NCC(=O)O	CS(=O)(=O)CC(=O)O + NCC(=O)O	8.4
methylthio	CSCC(=O)NCC(=O)O	CSCC(=O)O + NCC(=O)O	8.5
cyano	N#CCC(=O)NCC(=O)O	N#CCC(=O)O + NCC(=O)O	8.6
ethynyl	C#CCC(=O)NCC(=O)O	C#CCC(=O)O + NCC(=O)O	8.7
bromo	O=C(O)CNC(=O)CBr	NCC(=O)O + O=C(O)CBr	9.0
chloro	O=C(O)CNC(=O)CCl	NCC(=O)O + O=C(O)CCl	9.1
fluoro	O=C(O)CNC(=O)CF	NCC(=O)O + O=C(O)CF	9.3
dimethoxyphosphoryl	COP(=O)(CC(=O)NCC(=O)O)OC	COP(=O)(CC(=O)O)OC + NCC(=O)O	9.4
phosphonooxy	O=C(O)CNC(=O)COP(=O)(O)O	NCC(=O)O + O=C(O)COP(=O)(O)O	9.6